## Conformers of N#C[C@H]1CCC[C@@H](C(F)(F)F)C1, computed (isolated molecules, atoms numbered as in the SMILES, hydrogens last, from a machine-learned potential, ±0.1 kcal/mol)

conformer: shape, energy above the lowest (kcal/mol)
1: C6-C7-C8-F9 -178°; C2 on C3 equatorial; C8 on C7 equatorial, 0.00
2: C6-C7-C8-F9 179°, 5.81
3: C6-C7-C8-F9 58°, 5.83